Bond lengths and angles, calculated (isolated molecules, atoms numbered as in the SMILES, hydrogens last)

**CC(=O)N[C@@H]1Cc2onnc2C[C@H]1[C@@H](O)[C@@H]1CCNCCCN1**

bond,length (Å)
C1-C2,1.509
C2=O3,1.218
C2-N4,1.362
N4-C5,1.453
C5-C6,1.539
C6-C7,1.481
C7:O8,1.330
O8:N9,1.446
N9:N10,1.255
N10:C11,1.376
C11-C12,1.488
C12-C13,1.542
C13-C14,1.526
C14-O15,1.414
C14-C16,1.541
C16-C17,1.525
C17-C18,1.531
C18-N19,1.468
N19-C20,1.467
C20-C21,1.524
C21-C22,1.528
C22-N23,1.462
C13-C5,1.540
N23-C16,1.474
C11:C7,1.353

angle,value (degrees)
C1-C2-O3,122.4
C1-C2-N4,115.6
O3-C2-N4,122.0
C2-N4-C5,121.1
N4-C5-C6,110.8
N4-C5-C13,109.2
C6-C5-C13,112.7
C5-C6-C7,107.7
C6-C7-O8,124.7
C6-C7-C11,126.3
O8-C7-C11,109.1
C7-O8-N9,105.6
O8-N9-N10,108.0
N9-N10-C11,110.5

**2-nitrofuran (O=[N+]([O-])c1ccco1)**

bond,length (Å)
O1=N2,1.220
N2-O3,1.225
N2-C4,1.431
C4:C5,1.356
C5:C6,1.426
C6:C7,1.359
C7:O8,1.358
O8:C4,1.343

angle,value (degrees)
O1-N2-O3,126.2
O1-N2-C4,118.0
O3-N2-C4,115.8
N2-C4-C5,130.3
N2-C4-O8,117.0
C5-C4-O8,112.7
C4-C5-C6,104.6
C5-C6-C7,106.3
C6-C7-O8,111.0
C7-O8-C4,105.4

**COC(=O)CC(=O)[C@@H](O)P(C)C**

bond,length (Å)
C1-O2,1.435
O2-C3,1.337
C3=O4,1.203
C3-C5,1.510
C5-C6,1.512
C6=O7,1.213
C6-C8,1.505
C8-O9,1.400
C8-P10,1.884
P10-C11,1.834
P10-C12,1.829

angle,value (degrees)
C1-O2-C3,114.3
O2-C3-O4,124.1
O2-C3-C5,110.7
O4-C3-C5,125.1
C3-C5-C6,110.9
C5-C6-O7,121.3
C5-C6-C8,118.8
O7-C6-C8,119.9
C6-C8-O9,110.4
C6-C8-P10,110.2
O9-C8-P10,114.2
C8-P10-C11,96.6
C8-P10-C12,99.3
C11-P10-C12,99.7

**O=CCSSCCO**

bond,length (Å)
O1=C2,1.211
C2-C3,1.494
C3-S4,1.828
S4-S5,2.027
S5-C6,1.821
C6-C7,1.520
C7-O8,1.408

angle,value (degrees)
O1-C2-C3,123.1
C2-C3-S4,108.1
C3-S4-S5,104.7
S4-S5-C6,105.0
S5-C6-C7,112.5
C6-C7-O8,112.9

**O=C(O)[C@H]1C=C[C@@H](Cl)C=C1**

bond,length (Å)
O1=C2,1.200
C2-O3,1.349
C2-C4,1.519
C4-C5,1.496
C5=C6,1.331
C6-C7,1.489
C7-Cl8,1.817
C7-C9,1.489
C9=C10,1.332
C10-C4,1.501

angle,value (degrees)
O1-C2-O3,122.9
O1-C2-C4,125.7
O3-C2-C4,111.3
C2-C4-C5,110.6
C2-C4-C10,111.6
C5-C4-C10,113.3
C4-C5-C6,123.3
C5-C6-C7,123.1
C6-C7-Cl8,108.8
C6-C7-C9,114.0
Cl8-C7-C9,108.7
C7-C9-C10,123.2
C9-C10-C4,123.0

**O=C(O)[C@H]1C=C[C@H](Cl)C=C1**

bond,length (Å)
O1=C2,1.200
C2-O3,1.349
C2-C4,1.518
C4-C5,1.495
C5=C6,1.331
C6-C7,1.488
C7-Cl8,1.821
C7-C9,1.488
C9=C10,1.332
C10-C4,1.502

angle,value (degrees)
O1-C2-O3,122.9
O1-C2-C4,125.8
O3-C2-C4,111.2
C2-C4-C5,110.7
C2-C4-C10,110.8
C5-C4-C10,113.3
C4-C5-C6,123.3
C5-C6-C7,123.0
C6-C7-Cl8,108.9
C6-C7-C9,114.1
Cl8-C7-C9,108.6
C7-C9-C10,123.1
C9-C10-C4,123.0